Heats of reaction (computed, gas phase, 298.15 K, ±3 kJ/mol):

{"reaction": "CC(=O)Nc1c(S)coc1Cl + Cl ⇌ CC(=O)Nc1cocc1S + ClCl", "heat_of_reaction_kj_per_mol": 92.3, "gibbs_energy_of_reaction_kj_per_mol": 91.9}
{"reaction": "CC(=O)Nc1c(S)coc1[N+](=O)[O-] + O ⇌ CC(=O)Nc1cocc1S + O[N+](=O)[O-]", "heat_of_reaction_kj_per_mol": 104.1, "gibbs_energy_of_reaction_kj_per_mol": 95.9}
{"reaction": "O=C(CCl)Nc1cocc1S + Cl ⇌ CC(=O)Nc1cocc1S + ClCl", "heat_of_reaction_kj_per_mol": 110.7, "gibbs_energy_of_reaction_kj_per_mol": 105.9}
{"reaction": "CC(=O)O + Nc1cocc1S ⇌ CC(=O)Nc1cocc1S + O", "heat_of_reaction_kj_per_mol": -20.2, "gibbs_energy_of_reaction_kj_per_mol": -13.9}
{"reaction": "O=C(CCl)Nc1cocc1[N+](=O)[O-] + Cl ⇌ CC(=O)Nc1cocc1[N+](=O)[O-] + ClCl", "heat_of_reaction_kj_per_mol": 107.3, "gibbs_energy_of_reaction_kj_per_mol": 102.4}
{"reaction": "CC + O=CNc1cocc1[N+](=O)[O-] ⇌ CC(=O)Nc1cocc1[N+](=O)[O-] + C", "heat_of_reaction_kj_per_mol": -39.4, "gibbs_energy_of_reaction_kj_per_mol": -38.9}
{"reaction": "CC(=O)Nc1cocc1N + 2 O ⇌ CC(=O)Nc1cocc1[N+](=O)[O-] + 3 [H][H]", "heat_of_reaction_kj_per_mol": 444.5, "gibbs_energy_of_reaction_kj_per_mol": 434.6}
{"reaction": "CC(=O)Oc1c(C)coc1[N+](=O)[O-] + O ⇌ CC(=O)Oc1cocc1C + O[N+](=O)[O-]", "heat_of_reaction_kj_per_mol": 101.1, "gibbs_energy_of_reaction_kj_per_mol": 94.6}
{"reaction": "Cc1cocc1OC(=O)CCl + Cl ⇌ CC(=O)Oc1cocc1C + ClCl", "heat_of_reaction_kj_per_mol": 94.1, "gibbs_energy_of_reaction_kj_per_mol": 90.7}
{"reaction": "CC(=O)Oc1c(C)coc1Cl + Cl ⇌ CC(=O)Oc1cocc1C + ClCl", "heat_of_reaction_kj_per_mol": 106.1, "gibbs_energy_of_reaction_kj_per_mol": 104.3}
{"reaction": "CC(=O)Oc1coc([N+](=O)[O-])c1C + O ⇌ CC(=O)Oc1cocc1C + O[N+](=O)[O-]", "heat_of_reaction_kj_per_mol": 109.8, "gibbs_energy_of_reaction_kj_per_mol": 104.5}
{"reaction": "CC(=O)Oc1coc([N+](=O)[O-])c1C#N + O ⇌ CC(=O)Oc1cocc1C#N + O[N+](=O)[O-]", "heat_of_reaction_kj_per_mol": 83.7, "gibbs_energy_of_reaction_kj_per_mol": 78.1}
{"reaction": "CC(=O)Oc1cocc1C(N)=O ⇌ CC(=O)Oc1cocc1C#N + O", "heat_of_reaction_kj_per_mol": 83.1, "gibbs_energy_of_reaction_kj_per_mol": 35.8}
{"reaction": "N#Cc1cocc1OC(=O)CCl + Cl ⇌ CC(=O)Oc1cocc1C#N + ClCl", "heat_of_reaction_kj_per_mol": 91.7, "gibbs_energy_of_reaction_kj_per_mol": 88.3}
{"reaction": "CC(=O)Oc1c(C#N)coc1Cl + Cl ⇌ CC(=O)Oc1cocc1C#N + ClCl", "heat_of_reaction_kj_per_mol": 98.1, "gibbs_energy_of_reaction_kj_per_mol": 96.7}